Isomers of C14H23N3O4S (calculated, isolated molecules, 298.15 K, from a machine-learned potential, ±1.3 kJ/mol)

isomer                                               enthalpy above the lowest of these (kJ/mol)
CCOc1noc(/C=N/[C@@H]2CC[C@@H](S(C)(=O)=O)N2)c1C(C)C  0
CCOc1noc(/C=N/[C@@H]2CC[C@H](S(C)(=O)=O)N2)c1C(C)C   7
CCOc1noc(/C=N\[C@@H]2CC[C@@H](S(C)(=O)=O)N2)c1C(C)C  16
CCOc1noc(/C=N\[C@@H]2CC[C@H](S(C)(=O)=O)N2)c1C(C)C   22